Deprotonation enthalpies, computed (gas phase, 298.15 K, machine-learned potential, ±2 kJ/mol)

**CC(=O)OOC(C)=O**

ion formed: atom; deprotonation enthalpy (kJ/mol)
- [CH2-]C(=O)OOC(C)=O: C; 1495.3

**CC(=O)c1ccc(C2CC2)cc1S**

- CC(=O)c1ccc(C2CC2)cc1[S-]: S; 1398.5